Bonds broken and formed, calculated (isolated molecules, 298.15 K, bond dissociation enthalpies in kJ/mol, from a machine-learned potential, ±2 kJ/mol)

CON1CCCO1 + Br → CBr + ON1CCCO1: ΔH -13.5 kJ/mol
  broken: C-O in CON1CCCO1 240.6, Br-H in Br 364.7
  formed: C-Br in CBr 293.5, O-H in ON1CCCO1 325.3

COc1ccc(N2CCCO2)cc1 + S → COc1ccc(S)cc1 + C1CNOC1: ΔH 21.8 kJ/mol
  broken: C-N in COc1ccc(N2CCCO2)cc1 333.0, S-H in S 380.5
  formed: C-S in COc1ccc(S)cc1 368.9, N-H in C1CNOC1 322.8